# Bonds broken and formed, calculated (gas phase, 298.15 K, bond dissociation enthalpies in kcal/mol, from a machine-learned potential, ±0.6 kcal/mol)

C=CCCC(=O)SCOC(F)(F)F + hydrogen chloride (Cl) -> O=C(CCl)SCOC(F)(F)F + propene (C=CC); broken C-C in C=CCCC(=O)SCOC(F)(F)F 70.6, Cl-H in hydrogen chloride (Cl) 103.0; formed C-Cl in O=C(CCl)SCOC(F)(F)F 75.9, C-H in propene (C=CC) 87.4; ΔH 173.6 - 163.3 = 10.3 kcal/mol